Calculated interaction energies (isolated molecules, molecules kept rigid in the shapes that they have in contact, zero with the same shapes far apart, from a machine-learned potential, ±0.1 kcal/mol)

C=CC(F)(F)F and tetrahydrofuran (C1CCOC1), H···O:

distance (Å): interaction energy (kcal/mol)
1.86: -1.4
2.06: -3.7
2.26: -4.2
2.46: -4.0
2.66: -3.4
2.96: -2.6
3.26: -1.9
3.76: -1.2
4.26: -0.7
5.26: -0.3
6.26: -0.2
8.26: -0.1

N/C=C/C=C/O and ammonia (N), H···N:

1.76: -2.1
1.96: -4.4
2.16: -4.9
2.36: -4.6
2.56: -4.1
2.86: -3.2
3.16: -2.4
3.66: -1.5
4.16: -1.0
5.16: -0.5
6.16: -0.3
8.16: -0.1

C#CC(C)=S and toluene (Cc1ccccc1), S···C:

3.41: -3.0
3.61: -5.0
3.81: -5.4
4.01: -5.2
4.21: -4.6
4.51: -3.6
4.81: -2.7
5.31: -1.7
5.81: -1.0
6.81: -0.4
7.81: -0.2
9.81: -0.1

hydrogen sulfide (S) and hydrogen peroxide (OO), S···H:

2.05: -1.6
2.25: -3.9
2.45: -4.4
2.65: -4.1
2.85: -3.6
3.15: -2.7
3.45: -1.9
3.95: -1.1
4.45: -0.7
5.45: -0.3
6.45: -0.1
8.45: 0.0

C[C@@H](F)N=O and dimethyl ether (COC), N···O:

2.55: -2.3
2.75: -4.5
2.95: -5.0
3.15: -4.7
3.35: -4.2
3.65: -3.2
3.95: -2.4
4.45: -1.5
4.95: -0.9
5.95: -0.4
6.95: -0.2
8.95: -0.1

pyridine (c1ccncc1) and acetone (CC(C)=O), N···C:

2.68: -2.6
2.88: -4.7
3.08: -5.1
3.28: -4.9
3.48: -4.3
3.78: -3.4
4.08: -2.6
4.58: -1.7
5.08: -1.1
6.08: -0.5
7.08: -0.3
9.08: -0.1